## Tautomers (computed, isolated molecules, 298.15 K, machine-learned potential, ±0.3 kcal/mol)

tautomer A      tautomer B    ΔH (A to B) (kcal/mol)  ΔG (A to B) (kcal/mol)  B at equilibrium (%)
CN(C)C1C=C1O    CN(C)C1CC1=O  -19.1                   -19.0                   >99
CN(C)C1=C(O)C1  CN(C)C1CC1=O  -20.4                   -19.5                   >99